**Reaction energies, calculated (isolated molecules, 298.15 K, from a machine-learned potential, ±0.02 eV)**

reaction: type | heat of reaction (eV) | Gibbs energy of reaction (eV)
C#CCC=CCSC + C ⇌ C#CC + CC=CCSC: exchange of groups with methane | 0.051 | -0.011
C#CCC=CCSC + O ⇌ C#CCC(O)CCSC: addition of water to the C=C bond | -0.520 | 0.003
CC(C)CN=CCF + ClCl ⇌ CC(CCl)CN=CCF + Cl: chlorination of a saturated carbon | -1.271 | -1.229
CC(C)CN=CCF + C ⇌ C=NCC(C)C + CCF: exchange of groups with methane | 0.225 | 0.149
CN(C)CC=O + CN ⇌ CN=CCN(C)C + O: imine formation with methylamine | -0.236 | -0.176
CN(C)CC=O + OO ⇌ CN(C)CC(=O)O + O: oxidation of the C(=O)-H group with hydrogen peroxide | -3.862 | -3.774
NCNCCO + ClCl ⇌ NCNC(Cl)CO + Cl: chlorination of a saturated carbon | -1.522 | -1.529
NCNCCO ⇌ NCNCC=O + [H][H]: loss of hydrogen from the alcohol | 0.825 | 0.422
C#CC(C)CC1CC1 + [H][H] ⇌ C#CC(C)CCCC: opening of the three-membered ring with hydrogen | -1.558 | -1.231
C#CC(C)CC1CC1 + ClCl ⇌ C#CC(CCl)CC1CC1 + Cl: chlorination of a saturated carbon | -1.229 | -1.189
N#Cc1cscc1S + O ⇌ NC(=O)c1cscc1S: addition of water to the C≡N bond | -0.818 | -0.286
N#Cc1cscc1S + O[N+](=O)[O-] ⇌ N#Cc1csc([N+](=O)[O-])c1S + O: nitration of the aromatic ring with nitric acid | -1.089 | -0.982